**Calculated tautomeric equilibria (isolated molecules, 298.15 K, from a machine-learned potential, ±0.02 eV)**

tautomer A: tautomer B | ΔH (A to B) (eV) | ΔG (A to B) (eV) | B at equilibrium (%)
O=C1C=NC=CC1=NC(O)=C1N=NNO1: O=C(Nc1ccncc1O)c1nnno1 | -3.208 | -3.206 | >99
O=C1C=NC=CC1N=C(O)c1nnno1: O=C(Nc1ccncc1O)c1nnno1 | -1.725 | -1.713 | >99
O=C1C=NC=CC1=NC(=O)C1NN=NO1: O=C(Nc1ccncc1O)c1nnno1 | -2.178 | -2.185 | >99
O=C1CN=CC=C1NC(=O)c1nnno1: O=C(Nc1ccncc1O)c1nnno1 | -0.635 | -0.611 | >99
C=C(O)OC1CCC(O)C1: CC(=O)OC1CCC(O)C1 | -1.175 | -1.193 | >99
C=C(O)NCN=C(O)OCCO: CC(=O)NCNC(=O)OCCO | -1.936 | -1.991 | >99
CC(O)=NCNC(=O)OCCO: CC(=O)NCNC(=O)OCCO | -0.586 | -0.624 | >99
CC(=O)NCN=C(O)OCCO: CC(=O)NCNC(=O)OCCO | -0.671 | -0.723 | >99
C=C(O)NCNC(=O)OCCO: CC(=O)NCNC(=O)OCCO | -1.129 | -1.185 | >99